Effects of one substituent (computed, gas phase, 298.15 K, ±2 kJ/mol)

**Bond dissociation enthalpy**

substituent: molecule; product; bond dissociation enthalpy (kJ/mol)
cyclopropyl: NN1CCOC(C2CC2)C1; NN1C[CH]OC(C2CC2)C1 + [H]; 406
acetamido: CC(=O)NC1CN(N)CCO1; CC(=O)NC1CN(N)C[CH]O1 + [H]; 406
hydroxymethyl: NN1CCOC(CO)C1; NN1C[CH]OC(CO)C1 + [H]; 409
cyano: N#CC1CN(N)CCO1; N#CC1CN(N)C[CH]O1 + [H]; 411
chloro: NN1CCOC(Cl)C1; NN1C[CH]OC(Cl)C1 + [H]; 414

isopropyl: CC(C)C(N)(C#N)CC1CC1; CC(C)C(N)(C#N)[CH]C1CC1 + [H]; 409
4-aminophenyl: N#CC(N)(CC1CC1)c1ccc(N)cc1; N#CC(N)([CH]C1CC1)c1ccc(N)cc1 + [H]; 411
acetoxy: CC(=O)OC(N)(C#N)CC1CC1; CC(=O)OC(N)(C#N)[CH]C1CC1 + [H]; 412
H: N#CC(N)CC1CC1; N#CC(N)[CH]C1CC1 + [H]; 413
chloromethyl: N#CC(N)(CCl)CC1CC1; N#CC(N)([CH]C1CC1)CCl + [H]; 415

**Oxidation of the sulfur atom with hydrogen peroxide with OO**

substituent: molecule; product; reaction enthalpy (kJ/mol)
carboxy: CC(C)(C)CSCC(=O)O; CC(C)(C)CS(=O)CC(=O)O + O; -223
benzyl: CC(C)(C)CSCCc1ccccc1; CC(C)(C)CS(=O)CCc1ccccc1 + O; -217
chloro: CC(C)(C)CSCCl; CC(C)(C)CS(=O)CCl + O; -208
methoxy: COCSCC(C)(C)C; COCS(=O)CC(C)(C)C + O; -203
fluoro: CC(C)(C)CSCF; CC(C)(C)CS(=O)CF + O; -198